Calculated interaction energies (isolated molecules, molecules kept rigid in the shapes that they have in contact, zero with the same shapes far apart, from a machine-learned potential, ±0.004 eV):

OC[C@@H](O)C[SiH3] and N (ammonia), H···N:

distance (Å)  energy (eV)
1.47          -0.133
1.67          -0.359
1.87          -0.409
2.07          -0.382
2.27          -0.327
2.57          -0.239
2.87          -0.166
3.37          -0.086
3.87          -0.043
4.87          -0.010
5.87          -0.001
7.87          0.001

O/N=C(/O)C[SiH3] and N (ammonia), H···N:

distance (Å)  energy (eV)
1.39          -0.139
1.59          -0.423
1.79          -0.484
1.99          -0.451
2.19          -0.387
2.49          -0.284
2.79          -0.200
3.29          -0.109
3.79          -0.060
4.79          -0.021
5.79          -0.008
7.79          -0.002